Bond dissociation enthalpy by substituent, computed (isolated molecules, 298.15 K, ±2 kJ/mol)

| substituent | molecule | product | bond dissociation enthalpy (kJ/mol) |
| --- | --- | --- | --- |
| vinyl | C=CCNS(=O)(=O)c1cccc(S(C)(=O)=O)c1 | [CH2]C=C + CS(=O)(=O)c1cccc(S([NH])(=O)=O)c1 | 316.5 |
| ethynyl | C#CCNS(=O)(=O)c1cccc(S(C)(=O)=O)c1 | C#C[CH2] + CS(=O)(=O)c1cccc(S([NH])(=O)=O)c1 | 324.7 |
| cyano | CS(=O)(=O)c1cccc(S(=O)(=O)NCC#N)c1 | CS(=O)(=O)c1cccc(S([NH])(=O)=O)c1 + [CH2]C#N | 336.0 |
| methylthio | CSCNS(=O)(=O)c1cccc(S(C)(=O)=O)c1 | [CH2]SC + CS(=O)(=O)c1cccc(S([NH])(=O)=O)c1 | 348.3 |
| mercapto | CS(=O)(=O)c1cccc(S(=O)(=O)NCS)c1 | CS(=O)(=O)c1cccc(S([NH])(=O)=O)c1 + [CH2]S | 348.6 |
| formyl | CS(=O)(=O)c1cccc(S(=O)(=O)NCC=O)c1 | CS(=O)(=O)c1cccc(S([NH])(=O)=O)c1 + [CH2]C=O | 350.8 |
| dimethylamino | CN(C)CNS(=O)(=O)c1cccc(S(C)(=O)=O)c1 | [CH2]N(C)C + CS(=O)(=O)c1cccc(S([NH])(=O)=O)c1 | 355.6 |
| amino | CS(=O)(=O)c1cccc(S(=O)(=O)NCN)c1 | CS(=O)(=O)c1cccc(S([NH])(=O)=O)c1 + [CH2]N | 358.4 |
| carboxy | CS(=O)(=O)c1cccc(S(=O)(=O)NCC(=O)O)c1 | CS(=O)(=O)c1cccc(S([NH])(=O)=O)c1 + [CH2]C(=O)O | 364.1 |
| acetyl | CC(=O)CNS(=O)(=O)c1cccc(S(C)(=O)=O)c1 | [CH2]C(C)=O + CS(=O)(=O)c1cccc(S([NH])(=O)=O)c1 | 368.2 |
| cyclopropyl | CS(=O)(=O)c1cccc(S(=O)(=O)NCC2CC2)c1 | CS(=O)(=O)c1cccc(S([NH])(=O)=O)c1 + [CH2]C1CC1 | 372.3 |
| chloro | CS(=O)(=O)c1cccc(S(=O)(=O)NCCl)c1 | CS(=O)(=O)c1cccc(S([NH])(=O)=O)c1 + [CH2]Cl | 374.6 |
| H | CNS(=O)(=O)c1cccc(S(C)(=O)=O)c1 | [CH3] + CS(=O)(=O)c1cccc(S([NH])(=O)=O)c1 | 375.1 |
| bromo | CS(=O)(=O)c1cccc(S(=O)(=O)NCBr)c1 | CS(=O)(=O)c1cccc(S([NH])(=O)=O)c1 + [CH2]Br | 377.6 |
| methyl | CCNS(=O)(=O)c1cccc(S(C)(=O)=O)c1 | [CH2]C + CS(=O)(=O)c1cccc(S([NH])(=O)=O)c1 | 379.1 |
| carbamoyl | CS(=O)(=O)c1cccc(S(=O)(=O)NCC(N)=O)c1 | CS(=O)(=O)c1cccc(S([NH])(=O)=O)c1 + [CH2]C(N)=O | 381.0 |
| nitro | CS(=O)(=O)c1cccc(S(=O)(=O)NC[N+](=O)[O-])c1 | CS(=O)(=O)c1cccc(S([NH])(=O)=O)c1 + [CH2][N+](=O)[O-] | 381.1 |
| ethyl | CCCNS(=O)(=O)c1cccc(S(C)(=O)=O)c1 | [CH2]CC + CS(=O)(=O)c1cccc(S([NH])(=O)=O)c1 | 381.5 |
| methoxy | COCNS(=O)(=O)c1cccc(S(C)(=O)=O)c1 | [CH2]OC + CS(=O)(=O)c1cccc(S([NH])(=O)=O)c1 | 383.3 |
| isopropyl | CC(C)CNS(=O)(=O)c1cccc(S(C)(=O)=O)c1 | [CH2]C(C)C + CS(=O)(=O)c1cccc(S([NH])(=O)=O)c1 | 383.8 |
| hydroxy | CS(=O)(=O)c1cccc(S(=O)(=O)NCO)c1 | CS(=O)(=O)c1cccc(S([NH])(=O)=O)c1 + [CH2]O | 387.8 |
| hydroxymethyl | CS(=O)(=O)c1cccc(S(=O)(=O)NCCO)c1 | CS(=O)(=O)c1cccc(S([NH])(=O)=O)c1 + [CH2]CO | 388.0 |
| aminomethyl | CS(=O)(=O)c1cccc(S(=O)(=O)NCCN)c1 | CS(=O)(=O)c1cccc(S([NH])(=O)=O)c1 + [CH2]CN | 388.8 |
| fluoro | CS(=O)(=O)c1cccc(S(=O)(=O)NCF)c1 | CS(=O)(=O)c1cccc(S([NH])(=O)=O)c1 + [CH2]F | 401.5 |

| substituent | molecule | product | bond dissociation enthalpy (kJ/mol) |
| --- | --- | --- | --- |
| methylthio | CSC(C)CC(C)=O | CSC(C)[CH]C(C)=O + [H] | 375.9 |
| tert-butyl | CC(=O)CC(C)C(C)(C)C | CC(=O)[CH]C(C)C(C)(C)C + [H] | 380.1 |
| carbamoyl | CC(=O)CC(C)C(N)=O | CC(=O)[CH]C(C)C(N)=O + [H] | 381.2 |
| isopropyl | CC(=O)CC(C)C(C)C | CC(=O)[CH]C(C)C(C)C + [H] | 381.8 |
| mercapto | CC(=O)CC(C)S | CC(=O)[CH]C(C)S + [H] | 382.4 |
| methylsulfonyl | CC(=O)CC(C)S(C)(=O)=O | CC(=O)[CH]C(C)S(C)(=O)=O + [H] | 383.6 |
| bromo | CC(=O)CC(C)Br | CC(=O)[CH]C(C)Br + [H] | 383.8 |
| hydroxymethyl | CC(=O)CC(C)CO | CC(=O)[CH]C(C)CO + [H] | 384.8 |
| ethyl | CCC(C)CC(C)=O | CCC(C)[CH]C(C)=O + [H] | 385.0 |
| H | CCCC(C)=O | CC[CH]C(C)=O + [H] | 385.0 |
| benzyl | CC(=O)CC(C)Cc1ccccc1 | CC(=O)[CH]C(C)Cc1ccccc1 + [H] | 385.6 |
| phenyl | CC(=O)CC(C)c1ccccc1 | CC(=O)[CH]C(C)c1ccccc1 + [H] | 385.8 |
| methyl | CC(=O)CC(C)C | CC(=O)[CH]C(C)C + [H] | 385.9 |
| dimethylamino | CC(=O)CC(C)N(C)C | CC(=O)[CH]C(C)N(C)C + [H] | 386.1 |
| vinyl | C=CC(C)CC(C)=O | C=CC(C)[CH]C(C)=O + [H] | 386.8 |
| phosphono | CC(=O)CC(C)P(=O)(O)O | CC(=O)[CH]C(C)P(=O)(O)O + [H] | 386.8 |
| cyclopropyl | CC(=O)CC(C)C1CC1 | CC(=O)[CH]C(C)C1CC1 + [H] | 387.0 |
| methoxy | COC(C)CC(C)=O | COC(C)[CH]C(C)=O + [H] | 387.4 |
| carboxy | CC(=O)CC(C)C(=O)O | CC(=O)[CH]C(C)C(=O)O + [H] | 388.2 |
| formyl | CC(=O)CC(C)C=O | CC(=O)[CH]C(C)C=O + [H] | 388.9 |
| ethynyl | C#CC(C)CC(C)=O | C#CC(C)[CH]C(C)=O + [H] | 389.7 |
| acetamido | CC(=O)CC(C)NC(C)=O | CC(=O)[CH]C(C)NC(C)=O + [H] | 390.1 |
| acetyl | CC(=O)CC(C)C(C)=O | CC(=O)[CH]C(C)C(C)=O + [H] | 390.2 |
| chloro | CC(=O)CC(C)Cl | CC(=O)[CH]C(C)Cl + [H] | 390.4 |
| aminomethyl | CC(=O)CC(C)CN | CC(=O)[CH]C(C)CN + [H] | 390.5 |
| trifluoromethyl | CC(=O)CC(C)C(F)(F)F | CC(=O)[CH]C(C)C(F)(F)F + [H] | 391.4 |
| acetoxy | CC(=O)CC(C)OC(C)=O | CC(=O)[CH]C(C)OC(C)=O + [H] | 391.5 |
| amino | CC(=O)CC(C)N | CC(=O)[CH]C(C)N + [H] | 391.9 |
| fluoro | CC(=O)CC(C)F | CC(=O)[CH]C(C)F + [H] | 391.9 |
| methoxycarbonyl | COC(=O)C(C)CC(C)=O | COC(=O)C(C)[CH]C(C)=O + [H] | 392.3 |
| cyano | CC(=O)CC(C)C#N | CC(=O)[CH]C(C)C#N + [H] | 392.7 |
| hydroxy | CC(=O)CC(C)O | CC(=O)[CH]C(C)O + [H] | 394.7 |
| nitro | CC(=O)CC(C)[N+](=O)[O-] | CC(=O)[CH]C(C)[N+](=O)[O-] + [H] | 396.0 |
| dimethoxyphosphoryloxy | COP(=O)(OC)OC(C)CC(C)=O | COP(=O)(OC)OC(C)[CH]C(C)=O + [H] | 397.4 |
| phosphonooxy | CC(=O)CC(C)OP(=O)(O)O | CC(=O)[CH]C(C)OP(=O)(O)O + [H] | 398.1 |

| substituent | molecule | product | bond dissociation enthalpy (kJ/mol) |
| --- | --- | --- | --- |
| acetoxy | CC(=O)OCC(O)COC(C)=O | [CH2]OC(C)=O + CC(=O)OC[CH]O | 344.2 |
| bromo | CC(=O)OCC(O)CBr | [CH2]OC(C)=O + O[CH]CBr | 348.5 |
| methylsulfonyl | CC(=O)OCC(O)CS(C)(=O)=O | [CH2]OC(C)=O + CS(=O)(=O)C[CH]O | 350.2 |
| aminomethyl | CC(=O)OCC(O)CCN | [CH2]OC(C)=O + NCC[CH]O | 350.6 |
| methylthio | CSCC(O)COC(C)=O | CSC[CH]O + [CH2]OC(C)=O | 352.8 |
| dimethylamino | CC(=O)OCC(O)CN(C)C | [CH2]OC(C)=O + CN(C)C[CH]O | 353.1 |
| nitro | CC(=O)OCC(O)C[N+](=O)[O-] | [CH2]OC(C)=O + O=[N+]([O-])C[CH]O | 353.8 |
| amino | CC(=O)OCC(O)CN | [CH2]OC(C)=O + NC[CH]O | 353.9 |
| acetamido | CC(=O)NCC(O)COC(C)=O | CC(=O)NC[CH]O + [CH2]OC(C)=O | 355.6 |
| dimethoxyphosphoryl | COP(=O)(CC(O)COC(C)=O)OC | COP(=O)(C[CH]O)OC + [CH2]OC(C)=O | 356.3 |
| carboxy | CC(=O)OCC(O)CC(=O)O | [CH2]OC(C)=O + O=C(O)C[CH]O | 358.4 |
| chloro | CC(=O)OCC(O)CCl | [CH2]OC(C)=O + O[CH]CCl | 358.5 |
| methoxycarbonyl | COC(=O)CC(O)COC(C)=O | COC(=O)C[CH]O + [CH2]OC(C)=O | 359.3 |
| formyl | CC(=O)OCC(O)CC=O | [CH2]OC(C)=O + O=CC[CH]O | 359.6 |
| tert-butyl | CC(=O)OCC(O)CC(C)(C)C | [CH2]OC(C)=O + CC(C)(C)C[CH]O | 359.8 |
| methoxy | COCC(O)COC(C)=O | COC[CH]O + [CH2]OC(C)=O | 361.1 |
| vinyl | C=CCC(O)COC(C)=O | C=CC[CH]O + [CH2]OC(C)=O | 361.1 |
| mercapto | CC(=O)OCC(O)CS | [CH2]OC(C)=O + O[CH]CS | 361.4 |
| hydroxymethyl | CC(=O)OCC(O)CCO | [CH2]OC(C)=O + O[CH]CCO | 361.5 |
| trifluoromethyl | CC(=O)OCC(O)CC(F)(F)F | [CH2]OC(C)=O + O[CH]CC(F)(F)F | 361.7 |
| acetyl | CC(=O)CC(O)COC(C)=O | CC(=O)C[CH]O + [CH2]OC(C)=O | 362.1 |
| fluoro | CC(=O)OCC(O)CF | [CH2]OC(C)=O + O[CH]CF | 362.2 |
| cyclopropyl | CC(=O)OCC(O)CC1CC1 | [CH2]OC(C)=O + O[CH]CC1CC1 | 362.6 |
| carbamoyl | CC(=O)OCC(O)CC(N)=O | [CH2]OC(C)=O + NC(=O)C[CH]O | 364.7 |
| H | CC(=O)OCC(C)O | [CH2]OC(C)=O + C[CH]O | 364.9 |
| isopropyl | CC(=O)OCC(O)CC(C)C | [CH2]OC(C)=O + CC(C)C[CH]O | 365.3 |
| benzyl | CC(=O)OCC(O)CCc1ccccc1 | [CH2]OC(C)=O + O[CH]CCc1ccccc1 | 365.5 |
| phenyl | CC(=O)OCC(O)Cc1ccccc1 | [CH2]OC(C)=O + O[CH]Cc1ccccc1 | 365.9 |
| ethyl | CCCC(O)COC(C)=O | CCC[CH]O + [CH2]OC(C)=O | 366.3 |
| methyl | CCC(O)COC(C)=O | CC[CH]O + [CH2]OC(C)=O | 366.6 |
| ethynyl | C#CCC(O)COC(C)=O | C#CC[CH]O + [CH2]OC(C)=O | 367.1 |
| hydroxy | CC(=O)OCC(O)CO | [CH2]OC(C)=O + O[CH]CO | 370.4 |
| cyano | CC(=O)OCC(O)CC#N | [CH2]OC(C)=O + N#CC[CH]O | 371.2 |